## Conformers of CS(=O)(=O)N1CCN(S(C)(=O)=O)CC1 (computed, isolated molecules, atoms numbered as in the SMILES, hydrogens last, ±0.4 kJ/mol)

conformer: shape | relative energy (kJ/mol)
1: C1-S2-N5-C6 -71°; C7-N8-S9-C10 -71°; S2 on N5 equatorial; S9 on N8 equatorial | 0.00
2: C1-S2-N5-C6 90°; C7-N8-S9-C10 70°; S2 on N5 axial; S9 on N8 equatorial | 3.59
3: C1-S2-N5-C6 -70°; C7-N8-S9-C10 143°; S2 on N5 equatorial; S9 on N8 equatorial | 8.75
4: C1-S2-N5-C6 141°; C7-N8-S9-C10 86°; S2 on N5 equatorial; S9 on N8 equatorial | 13.18
5: C1-S2-N5-C6 94°; C7-N8-S9-C10 -85°; S2 on N5 axial; S9 on N8 equatorial | 14.88